# Enthalpies of isomers (calculated, isolated molecules, 298.15 K)

## C13H24N2O2 (±1.1 kJ/mol)

isomer: enthalpy above the lowest of these (kJ/mol)
C1C[C@H]2[C@@H](C1)NCO[C@@H]2CNC1CCOCC1: 19.6
C1C[C@H]2[C@@H](C1)NCO[C@H]2CNC1CCOCC1: 18.0
C1C[C@H]2[C@H](C1)NCO[C@H]2CNC1CCOCC1: 14.6
C1C[C@@H]2[C@@H](C1)NCO[C@H]2CNC1CCOCC1: 0.0

## C8H8FNO (±0.9 kJ/mol)

FC/N=C\Oc1ccccc1: 7.8
FC/N=C/Oc1ccccc1: 0.0

## C8H10F3N3O2 (±3 kJ/mol)

CCOc1nc(OCNC(F)F)ncc1F: 84.0
CC(=O)NCCOc1nc(F)c(C(F)F)[nH]1: 48.4
CCOc1ncnc([C@H](C)OC(F)(F)F)n1: 4.7
NCc1cc(C[C@H](O)OC(F)(F)F)ncn1: 0.0

## C8H10N2O5S (±3 kJ/mol)

COCNS(=O)(=O)c1cccc([N+](=O)[O-])c1: 346.5
COc1cccc(S(=O)(=O)NC[N+](=O)[O-])c1: 331.2
O=[N+]([O-])c1cccc(S(=O)(=O)NCCO)c1: 315.1
O=[N+]([O-])CNS(=O)(=O)c1cccc(CO)c1: 303.6
COc1cc(S(C)(=O)=O)nc(OC(C)=O)n1: 34.7
CC(=O)c1nc(O)[nH]c1C(=O)CS(C)(=O)=O: 0.0